Geometry (calculated, isolated molecules, Å, at the energy minimum):

19
C6H8N2O2S
H 3.988 -0.727 2.004
H -3.968 0.614 -3.123
S -2.882 -0.946 -1.730
H -2.582 -0.304 1.134
H -2.241 1.004 -3.000
H 3.889 1.023 1.751
C -1.530 -0.628 -0.675
O 2.064 0.055 1.964
C -0.168 -0.614 -0.883
C 0.379 -0.315 0.379
C 1.818 -0.191 0.676
O 2.672 -0.305 -0.170
H 3.493 0.337 3.352
N -0.566 -0.159 1.310
H -3.354 1.427 -1.671
H 0.360 -0.800 -1.800
N -1.704 -0.349 0.647
C -3.123 0.700 -2.444
C 3.455 0.179 2.281

Structure: COC(=O)c1cc(SC)[nH]n1

27
C9H14N2OS
H -1.241 -0.630 -2.073
H -0.897 1.661 0.900
C 0.625 -1.965 -0.625
C -0.735 -1.465 -0.139
H 3.939 1.744 -0.152
H 1.179 -2.496 0.148
C 2.936 1.473 -0.475
C 1.992 2.464 0.039
H -2.819 -0.620 1.537
H -2.038 1.400 -1.289
H -1.794 0.222 2.702
H 0.515 -2.630 -1.481
H 1.840 -0.790 -2.033
N 1.271 3.260 0.468
H 0.230 -0.508 1.528
C 1.333 -0.673 -1.073
H -0.714 -1.923 1.959
S 2.611 -0.200 0.136
C -0.706 -1.033 1.328
N -1.956 0.632 -0.639
C -0.969 -0.283 -1.072
H 2.913 1.476 -1.563
H -2.661 1.767 0.940
H -1.517 -2.209 -0.295
C -1.864 -0.104 1.664
C -1.824 1.100 0.740
O 0.353 0.330 -1.181

Structure: N#CCS[C@H]1C[C@H]2CCCN[C@H]2O1

27
C9H14N2OS
C 1.958 1.913 2.803
H -2.180 -0.974 0.649
H -0.418 -3.146 -0.196
H 1.623 0.747 -1.331
C 1.419 3.263 2.938
H 0.693 -1.118 0.321
S 2.323 1.492 1.080
O -0.194 0.565 1.127
C 0.620 1.514 0.455
N -1.297 -1.474 0.660
H -2.404 -1.642 -1.957
C -1.330 -2.559 -0.332
H 2.890 1.831 3.358
H -1.403 0.501 -1.137
C -0.340 -1.064 -2.143
H -0.485 -0.685 -3.156
H 0.198 2.497 0.651
H 0.649 -1.532 -2.110
C -0.409 0.042 -1.108
H -2.168 -3.211 -0.091
H 0.429 2.001 -1.677
C 0.644 1.140 -1.049
H -1.354 -2.961 -2.449
N 0.969 4.325 3.012
H 1.245 1.193 3.200
C -1.421 -2.094 -1.791
C -0.257 -0.565 0.274

Structure: N#CCS[C@H]1C[C@H]2CCCN[C@@H]2O1